Bond strengths (computed, isolated molecules, 298.15 K, ±2 kJ/mol)

NC1CN(C(F)(F)F)CCO1:

{"bond": "C-N", "radicals_formed": "amino radical ([NH2]) + FC(F)(F)N1C[CH]OCC1", "bond_dissociation_enthalpy_kj_per_mol": 382.7}
{"bond": "C-N", "radicals_formed": "NC1C[N]CCO1 + F[C](F)F", "bond_dissociation_enthalpy_kj_per_mol": 404.8}
{"bond": "C-F", "radicals_formed": "NC1CN([C](F)F)CCO1 + fluorine atom ([F])", "bond_dissociation_enthalpy_kj_per_mol": 524.0}
{"bond": "N-H", "radicals_formed": "[NH]C1CN(C(F)(F)F)CCO1 + hydrogen atom ([H])", "bond_dissociation_enthalpy_kj_per_mol": 432.9}
{"bond": "C-H", "radicals_formed": "N[C]1CN(C(F)(F)F)CCO1 + hydrogen atom ([H])", "bond_dissociation_enthalpy_kj_per_mol": 400.1}
{"bond": "C-H", "radicals_formed": "NC1[CH]N(C(F)(F)F)CCO1 + hydrogen atom ([H])", "bond_dissociation_enthalpy_kj_per_mol": 412.6}
{"bond": "C-H", "radicals_formed": "NC1CN(C(F)(F)F)[CH]CO1 + hydrogen atom ([H])", "bond_dissociation_enthalpy_kj_per_mol": 403.1}
{"bond": "C-H", "radicals_formed": "NC1CN(C(F)(F)F)C[CH]O1 + hydrogen atom ([H])", "bond_dissociation_enthalpy_kj_per_mol": 407.8}

Cc1ccc(CC(CC=O)N(C)C)cc1:

{"bond": "C-C", "radicals_formed": "methyl radical ([CH3]) + CN(C)C(CC=O)Cc1cc[c]cc1", "bond_dissociation_enthalpy_kj_per_mol": 432.3}
{"bond": "C-C", "radicals_formed": "Cc1cc[c]cc1 + [CH2]C(CC=O)N(C)C", "bond_dissociation_enthalpy_kj_per_mol": 431.1}
{"bond": "C-C", "radicals_formed": "[CH2]c1ccc(C)cc1 + CN(C)[CH]CC=O", "bond_dissociation_enthalpy_kj_per_mol": 280.2}
{"bond": "C-C", "radicals_formed": "Cc1ccc(C[CH]N(C)C)cc1 + [CH2]C=O", "bond_dissociation_enthalpy_kj_per_mol": 310.4}
{"bond": "C-C", "radicals_formed": "[CH2]C(Cc1ccc(C)cc1)N(C)C + formyl radical ([CH]=O)", "bond_dissociation_enthalpy_kj_per_mol": 352.4}
{"bond": "C-N", "radicals_formed": "Cc1ccc(C[CH]CC=O)cc1 + C[N]C", "bond_dissociation_enthalpy_kj_per_mol": 321.5}
{"bond": "C-N", "radicals_formed": "C[N]C(CC=O)Cc1ccc(C)cc1 + methyl radical ([CH3])", "bond_dissociation_enthalpy_kj_per_mol": 318.5}
{"bond": "C-H", "radicals_formed": "[CH2]c1ccc(CC(CC=O)N(C)C)cc1 + hydrogen atom ([H])", "bond_dissociation_enthalpy_kj_per_mol": 376.7}
{"bond": "C-H", "radicals_formed": "Cc1[c]cc(CC(CC=O)N(C)C)cc1 + hydrogen atom ([H])", "bond_dissociation_enthalpy_kj_per_mol": 465.6}
{"bond": "C-H", "radicals_formed": "Cc1c[c]c(CC(CC=O)N(C)C)cc1 + hydrogen atom ([H])", "bond_dissociation_enthalpy_kj_per_mol": 465.8}
{"bond": "C-H", "radicals_formed": "Cc1ccc([CH]C(CC=O)N(C)C)cc1 + hydrogen atom ([H])", "bond_dissociation_enthalpy_kj_per_mol": 365.2}
{"bond": "C-H", "radicals_formed": "Cc1ccc(C[C](CC=O)N(C)C)cc1 + hydrogen atom ([H])", "bond_dissociation_enthalpy_kj_per_mol": 378.3}
{"bond": "C-H", "radicals_formed": "Cc1ccc(CC([CH]C=O)N(C)C)cc1 + hydrogen atom ([H])", "bond_dissociation_enthalpy_kj_per_mol": 381.1}
{"bond": "C-H", "radicals_formed": "Cc1ccc(CC(C[C]=O)N(C)C)cc1 + hydrogen atom ([H])", "bond_dissociation_enthalpy_kj_per_mol": 373.2}
{"bond": "C-H", "radicals_formed": "[CH2]N(C)C(CC=O)Cc1ccc(C)cc1 + hydrogen atom ([H])", "bond_dissociation_enthalpy_kj_per_mol": 379.6}

O=C1CCC(Cl)CC1C(F)(F)F:

{"bond": "C-Cl", "radicals_formed": "O=C1CC[CH]CC1C(F)(F)F + chlorine atom ([Cl])", "bond_dissociation_enthalpy_kj_per_mol": 357.6}
{"bond": "C-C", "radicals_formed": "O=C1[CH]CC(Cl)CC1 + F[C](F)F", "bond_dissociation_enthalpy_kj_per_mol": 372.5}
{"bond": "C-F", "radicals_formed": "O=C1CCC(Cl)CC1[C](F)F + fluorine atom ([F])", "bond_dissociation_enthalpy_kj_per_mol": 528.6}
{"bond": "C-H", "radicals_formed": "O=C1[CH]CC(Cl)CC1C(F)(F)F + hydrogen atom ([H])", "bond_dissociation_enthalpy_kj_per_mol": 388.0}
{"bond": "C-H", "radicals_formed": "O=C1C[CH]C(Cl)CC1C(F)(F)F + hydrogen atom ([H])", "bond_dissociation_enthalpy_kj_per_mol": 411.2}
{"bond": "C-H", "radicals_formed": "O=C1CC[C](Cl)CC1C(F)(F)F + hydrogen atom ([H])", "bond_dissociation_enthalpy_kj_per_mol": 410.0}
{"bond": "C-H", "radicals_formed": "O=C1CCC(Cl)[CH]C1C(F)(F)F + hydrogen atom ([H])", "bond_dissociation_enthalpy_kj_per_mol": 415.0}
{"bond": "C-H", "radicals_formed": "O=C1CCC(Cl)C[C]1C(F)(F)F + hydrogen atom ([H])", "bond_dissociation_enthalpy_kj_per_mol": 397.2}

O=C1NC(=O)C(C(=O)O)N1:

{"bond": "C-C", "radicals_formed": "O=C1[CH]NC(=O)N1 + O=[C]O", "bond_dissociation_enthalpy_kj_per_mol": 313.3}
{"bond": "C-O", "radicals_formed": "O=[C]C1NC(=O)NC1=O + hydroxyl radical ([OH])", "bond_dissociation_enthalpy_kj_per_mol": 464.5}
{"bond": "N-H", "radicals_formed": "O=C1[N]C(=O)C(C(=O)O)N1 + hydrogen atom ([H])", "bond_dissociation_enthalpy_kj_per_mol": 508.1}
{"bond": "C-H", "radicals_formed": "O=C1N[C](C(=O)O)C(=O)N1 + hydrogen atom ([H])", "bond_dissociation_enthalpy_kj_per_mol": 326.6}
{"bond": "O-H", "radicals_formed": "[O]C(=O)C1NC(=O)NC1=O + hydrogen atom ([H])", "bond_dissociation_enthalpy_kj_per_mol": 472.9}
{"bond": "N-H", "radicals_formed": "O=C1[N]C(C(=O)O)C(=O)N1 + hydrogen atom ([H])", "bond_dissociation_enthalpy_kj_per_mol": 465.1}

CC(=O)NCC(C)N:

{"bond": "C-C", "radicals_formed": "methyl radical ([CH3]) + CC(N)CN[C]=O", "bond_dissociation_enthalpy_kj_per_mol": 368.6}
{"bond": "C-N", "radicals_formed": "acetyl radical (C[C]=O) + CC(N)C[NH]", "bond_dissociation_enthalpy_kj_per_mol": 404.0}
{"bond": "C-N", "radicals_formed": "CC([NH])=O + [CH2]C(C)N", "bond_dissociation_enthalpy_kj_per_mol": 410.5}
{"bond": "C-C", "radicals_formed": "[CH2]NC(C)=O + C[CH]N", "bond_dissociation_enthalpy_kj_per_mol": 328.0}
{"bond": "C-C", "radicals_formed": "CC(=O)NC[CH]N + methyl radical ([CH3])", "bond_dissociation_enthalpy_kj_per_mol": 345.8}
{"bond": "C-N", "radicals_formed": "C[CH]CNC(C)=O + amino radical ([NH2])", "bond_dissociation_enthalpy_kj_per_mol": 369.1}
{"bond": "C-H", "radicals_formed": "[CH2]C(=O)NCC(C)N + hydrogen atom ([H])", "bond_dissociation_enthalpy_kj_per_mol": 412.1}
{"bond": "N-H", "radicals_formed": "CC(=O)[N]CC(C)N + hydrogen atom ([H])", "bond_dissociation_enthalpy_kj_per_mol": 451.6}
{"bond": "C-H", "radicals_formed": "CC(=O)N[CH]C(C)N + hydrogen atom ([H])", "bond_dissociation_enthalpy_kj_per_mol": 402.2}
{"bond": "C-H", "radicals_formed": "C[C](N)CNC(C)=O + hydrogen atom ([H])", "bond_dissociation_enthalpy_kj_per_mol": 383.4}
{"bond": "C-H", "radicals_formed": "[CH2]C(N)CNC(C)=O + hydrogen atom ([H])", "bond_dissociation_enthalpy_kj_per_mol": 427.1}
{"bond": "N-H", "radicals_formed": "CC(=O)NCC(C)[NH] + hydrogen atom ([H])", "bond_dissociation_enthalpy_kj_per_mol": 420.8}

[C-]#[N+]Cc1ccc(Cl)cc1:

{"bond": "C-C", "radicals_formed": "[C-]#[N+][CH2] + Clc1cc[c]cc1", "bond_dissociation_enthalpy_kj_per_mol": 401.4}
{"bond": "C-Cl", "radicals_formed": "[C-]#[N+]Cc1cc[c]cc1 + chlorine atom ([Cl])", "bond_dissociation_enthalpy_kj_per_mol": 405.0}
{"bond": "C-H", "radicals_formed": "[C-]#[N+][CH]c1ccc(Cl)cc1 + hydrogen atom ([H])", "bond_dissociation_enthalpy_kj_per_mol": 341.0}
{"bond": "C-H", "radicals_formed": "[C-]#[N+]Cc1[c]cc(Cl)cc1 + hydrogen atom ([H])", "bond_dissociation_enthalpy_kj_per_mol": 474.3}
{"bond": "C-H", "radicals_formed": "[C-]#[N+]Cc1c[c]c(Cl)cc1 + hydrogen atom ([H])", "bond_dissociation_enthalpy_kj_per_mol": 480.4}